Computed reaction thermochemistry (isolated molecules, 298.15 K, ±2 to 4 kJ/mol):

reaction: ΔH (kJ/mol)
CC(C)c1ccc2cc(F)oc2c1 + chlorine (ClCl) = CC(C)c1ccc2c(Cl)c(F)oc2c1 + hydrogen chloride (Cl): -103
CC(C)c1ccc2cc(F)oc2c1 + chlorine (ClCl) = CC(C)(Cl)c1ccc2cc(F)oc2c1 + hydrogen chloride (Cl): -130
CC(=O)NCCCCCCl + water (O) = CC(=O)NCCCCCO + hydrogen chloride (Cl): 24
CC(=O)NCCCCCCl + water (O) = acetic acid (CC(=O)O) + NCCCCCCl: 31
CC(=O)OCC(=O)Nc1cccc([N+](=O)[O-])c1 + water (O) = acetic acid (CC(=O)O) + O=C(CO)Nc1cccc([N+](=O)[O-])c1: 8
CC(=O)OCC(=O)Nc1cccc([N+](=O)[O-])c1 + nitric acid (O[N+](=O)[O-]) = CC(=O)OCC(=O)Nc1cc([N+](=O)[O-])ccc1[N+](=O)[O-] + water (O): -113
CC(=O)NC1(NC(C)=O)CCCC(Cl)C1 + chlorine (ClCl) = CC(=O)NC1(NC(C)=O)CCCC(Cl)(Cl)C1 + hydrogen chloride (Cl): -116
CC(=O)NC1(NC(C)=O)CCCC(Cl)C1 + chlorine (ClCl) = CC(=O)NC1(NC(C)=O)CCC(Cl)C(Cl)C1 + hydrogen chloride (Cl): -116
CC(=O)C(C)=NO + chlorine (ClCl) = CC(=O)C(CCl)=NO + hydrogen chloride (Cl): -100
CC(=O)C(C)=NO + methane (C) = acetone (CC(C)=O) + CC=NO: 28
C=C(C)C=NOC(C)=O + hydrogen chloride (Cl) = CC(=O)ON=CC(C)(C)Cl: -51
C=C(C)C=NOC(C)=O + hydrogen chloride (Cl) = CC(=O)ON=CC(C)CCl: -38